**Heats of reaction, calculated (isolated molecules, 298.15 K, ±0.03 eV)**

reaction	heat of reaction (eV)	ΔG (eV)
CCc1nnn[nH]1 + chlorine (ClCl) = ClCCc1nnn[nH]1 + hydrogen chloride (Cl)	-1.261	-1.221
CCc1nnn[nH]1 + methane (C) = ethane (CC) + Cc1nnn[nH]1	0.096	0.051
C=CC1CC1OC(F)(F)F + bromine (BrBr) = FC(F)(F)OC1CC1C(Br)CBr	-1.233	-0.707
C=CC1CC1OC(F)(F)F + water (O) = OCCC1CC1OC(F)(F)F	-0.389	0.113
C#Cc1cc(CN)cc(C(N)=O)c1 + methane (C) = acetylene (C#C) + Cc1cc(CN)cc(C(N)=O)c1	0.334	0.303
C#Cc1cc(CN)cc(C(N)=O)c1 + methane (C) = C#Cc1cc(C)cc(C(N)=O)c1 + methylamine (CN)	0.180	0.073